Calculated positions (Å), relaxed molecules. Atoms in no particular order

{"atoms": ["C", "H", "H", "C", "H", "C", "H", "H", "O", "O", "C", "H", "H", "C", "H", "C", "S", "H", "C", "H"],
 "positions": [[-1.253, -2.23, 0.444], [0.673, -2.093, 1.351], [0.235, 3.812, -0.173], [0.661, -0.893, -0.452], [0.631, 2.957, 1.331], [0.485, 1.701, -0.394], [-3.08, -3.204, 1.442], [1.738, -0.899, -0.628], [-2.016, -1.691, -0.312], [-0.141, 0.342, 1.412], [0.071, 2.902, 0.399], [0.608, -3.026, -0.14], [0.173, -0.901, -1.426], [0.295, 0.386, 0.278], [1.293, 0.902, -2.184], [1.002, 1.78, -1.625], [-1.787, -3.298, 1.769], [1.143, 2.737, -2.108], [0.252, -2.115, 0.347], [-0.981, 2.833, 0.669]]}

SMILES: C=C(C)C(=O)CCC(=O)S


{"atoms": ["C", "O", "C", "O", "N", "H", "H", "C", "N", "H", "H", "H", "H", "C", "O", "H", "C", "H"],
 "positions": [[0.54, -0.11, -0.174], [-0.221, -0.267, 2.668], [-0.911, -0.21, 0.34], [0.875, 2.328, -0.763], [1.765, -0.169, -2.236], [1.98, -0.552, -3.138], [-1.727, 1.906, 0.261], [0.858, -0.821, -1.47], [-0.945, 1.272, 0.317], [-2.154, -0.661, 2.026], [1.97, 0.798, -2.045], [1.283, -0.356, 0.583], [-0.92, -1.874, 1.669], [0.282, 1.398, -0.283], [0.362, -1.894, -1.756], [-0.344, 0.686, 2.678], [-1.115, -0.803, 1.715], [-1.576, -0.672, -0.389]]}

SMILES: NC(=O)[C@H]1C(=O)N[C@@H]1CO


{"atoms": ["N", "O", "C", "C", "O", "C", "H", "C", "H", "H", "H", "O", "H", "H", "H", "C", "H", "O", "C", "O", "O", "H"],
 "positions": [[0.321, 0.868, 3.683], [0.835, 3.069, 3.881], [-0.05, -1.876, -2.395], [0.627, 2.088, 3.196], [0.491, 0.93, 1.084], [0.472, 0.95, -0.251], [0.15, 0.096, 3.068], [0.702, 2.211, 1.688], [0.037, -2.053, -3.468], [-0.056, 2.915, 1.355], [0.691, -2.505, -1.905], [0.281, -0.297, -0.675], [0.246, 0.76, 4.677], [1.129, -0.078, -2.547], [-2.433, -3.849, -1.653], [0.196, -0.418, -2.105], [-0.62, 0.203, -2.466], [0.609, 1.922, -0.94], [-1.43, -2.31, -1.979], [-1.517, -3.651, -1.887], [-2.361, -1.578, -1.778], [1.68, 2.601, 1.416]]}

SMILES: NC(=O)COC(=O)OCCC(=O)O


{"atoms": ["H", "C", "H", "H", "S", "S", "O", "C", "O", "C", "H", "C", "H", "H", "H", "H", "C", "H", "H", "H", "H", "C", "C", "H", "H"],
 "positions": [[0.446, -1.391, 1.206], [0.587, 0.312, -0.17], [-0.808, 1.952, -0.398], [-0.255, 1.303, -1.943], [-2.026, 0.116, 1.766], [2.031, 0.028, -1.166], [1.613, -0.511, -2.431], [-1.491, -0.818, 0.306], [2.984, -0.691, -0.369], [-1.717, -1.103, 3.053], [-2.691, 0.543, -0.929], [-0.546, 1.038, -0.928], [-1.662, -0.59, -1.812], [-2.063, -0.668, 3.987], [-0.658, -1.332, 3.145], [0.234, -1.805, -0.493], [0.018, -1.05, 0.267], [-2.054, -1.751, 0.275], [-2.278, -2.015, 2.857], [2.94, 2.095, -0.495], [3.566, 1.51, -2.059], [2.677, 1.649, -1.449], [-1.721, 0.049, -0.929], [1.943, 2.247, -1.982], [0.931, 0.882, 0.692]]}

SMILES: CS[C@H]1CC[C@H](S(C)(=O)=O)C1